## Conformers (calculated, gas phase, atoms numbered as in the SMILES, hydrogens last, ±0.1 kcal/mol)

### CC(C)(C)c1ccc2c(C(=O)O)c[nH]c2c1

| conformer | shape | relative energy (kcal/mol) |
| --- | --- | --- |
| 1 | C1-C2-C5-C6 -60°; C8-C9-C10-O11 0°; C9-C10-O12-H28 180° | 0.00 |
| 2 | C1-C2-C5-C6 -180°; C8-C9-C10-O11 -180°; C9-C10-O12-H28 -180° | 0.38 |
| 3 | C1-C2-C5-C6 0°; C8-C9-C10-O11 180°; C9-C10-O12-H28 180° | 1.01 |
| 4 | C1-C2-C5-C6 179°; C8-C9-C10-O11 165°; C9-C10-O12-H28 -7° | 5.98 |
| 5 | C1-C2-C5-C6 -180°; C8-C9-C10-O11 -10°; C9-C10-O12-H28 -8° | 6.47 |

### CSCC(=O)C1CCC1

| conformer | shape | relative energy (kcal/mol) |
| --- | --- | --- |
| 1 | C1-S2-C3-C4 -69°; S2-C3-C4-O5 96°; C3-C4-C6-C7 175° | 0.00 |
| 2 | C1-S2-C3-C4 63°; S2-C3-C4-O5 -110°; C3-C4-C6-C7 144° | 0.19 |
| 3 | C1-S2-C3-C4 65°; S2-C3-C4-O5 -108°; C3-C4-C6-C7 139° | 0.20 |
| 4 | C1-S2-C3-C4 68°; S2-C3-C4-O5 -96°; C3-C4-C6-C7 -176° | 0.35 |

### C=CS(=O)(=O)CCCOC

| conformer | shape | relative energy (kcal/mol) |
| --- | --- | --- |
| 1 | C1-C2-S3-O4 0°; C2-S3-C6-C7 69°; S3-C6-C7-C8 -180°; C6-C7-C8-O9 61°; C7-C8-O9-C10 -180° | 0.00 |
| 2 | C1-C2-S3-O4 -132°; C2-S3-C6-C7 175°; S3-C6-C7-C8 177°; C6-C7-C8-O9 58°; C7-C8-O9-C10 179° | 0.39 |
| 3 | C1-C2-S3-O4 1°; C2-S3-C6-C7 177°; S3-C6-C7-C8 76°; C6-C7-C8-O9 58°; C7-C8-O9-C10 -175° | 0.40 |
| 4 | C1-C2-S3-O4 0°; C2-S3-C6-C7 174°; S3-C6-C7-C8 72°; C6-C7-C8-O9 57°; C7-C8-O9-C10 -172° | 0.41 |
| 5 | C1-C2-S3-O4 3°; C2-S3-C6-C7 -175°; S3-C6-C7-C8 -173°; C6-C7-C8-O9 -58°; C7-C8-O9-C10 -179° | 0.42 |